Geometry (calculated, gas phase, Å, at the energy minimum)

18
C5H5F5O3
H -0.10 0.22 2.00
C 2.34 0.49 1.93
C -1.18 -1.51 -1.94
H -0.09 -1.52 -1.97
H -2.84 -0.28 -1.46
C -1.76 -0.19 -1.51
H -1.47 0.59 -2.21
F 2.30 -0.58 1.14
H -0.46 1.90 1.59
C 0.17 1.05 1.35
C -0.10 0.66 -0.09
F -1.67 -1.79 -3.17
F 2.06 0.06 3.17
O 1.51 1.46 1.54
O -1.34 0.15 -0.19
F -1.59 -2.49 -1.09
F 3.57 0.97 1.93
O 0.66 0.80 -1.01
SMILES: O=C(COC(F)(F)F)OCC(F)F

31
C10H19NO
H 0.84 2.35 -1.07
H 3.60 0.48 -2.68
H 3.16 2.02 -1.94
C 0.48 1.43 -1.54
H 2.44 1.54 -3.47
H -0.37 -2.33 1.88
C -1.42 -0.54 1.19
H 1.25 -0.97 1.32
C -2.37 -1.36 0.32
C -2.16 0.60 1.91
C -0.64 0.90 -0.64
N -0.31 0.02 0.35
C 0.94 -0.74 0.30
C -0.86 -1.45 2.28
C 1.65 0.49 -1.75
H -1.70 -1.78 2.89
H -3.16 -1.78 0.94
H -0.00 1.71 -2.47
H -2.67 1.25 1.20
H 2.37 0.86 0.23
H 2.93 -0.67 -0.45
H -1.46 1.19 2.49
H 0.78 -1.69 -0.21
H -2.89 0.17 2.59
H -1.83 -2.18 -0.16
C 2.78 1.17 -2.51
H 1.30 -0.38 -2.33
C 2.07 0.00 -0.38
O -1.77 1.33 -0.81
H -0.16 -0.92 2.94
H -2.82 -0.73 -0.44
SMILES: C[C@H]1CCN(C(C)(C)C)C(=O)C1

22
C6H13NO2
H -0.23 2.47 -1.14
H 0.42 -0.55 1.83
H -1.99 0.18 2.18
H 0.56 2.68 -2.73
H -1.61 -1.97 0.05
H -3.29 -0.82 1.54
H -0.42 1.23 -2.39
H 2.71 -1.24 -0.57
N 0.19 0.08 -0.15
C 1.34 0.39 -0.61
H 2.78 -0.20 0.85
C -1.32 -1.48 0.98
C 0.11 -0.96 0.86
C 0.26 1.97 -1.97
H 3.46 0.35 -0.70
H -1.67 0.65 -0.17
O -2.54 0.49 0.20
C -2.33 -0.38 1.30
C 2.66 -0.21 -0.23
H 0.78 -1.80 0.64
H -1.35 -2.23 1.77
O 1.47 1.35 -1.54
SMILES: CO/C(C)=N/CCCO

22
C6H13NO2
O 1.59 2.01 -1.74
H -1.50 0.37 -0.94
C -0.91 0.95 -0.22
H 1.56 1.28 -1.10
H -0.54 -3.45 1.00
H -1.59 2.80 -1.03
C -0.96 -2.67 1.62
C 1.53 -1.67 0.91
H -0.45 -2.64 2.58
H -2.02 -2.87 1.79
H 2.38 -1.08 0.57
H -1.51 1.02 0.69
H 1.52 -2.62 0.38
N 0.35 0.25 0.05
O -0.92 -1.41 0.96
C 0.29 -0.88 0.62
H 0.24 3.29 -2.50
C 0.24 2.31 -2.03
H 1.63 -1.87 1.97
H -0.14 2.95 -0.03
H -0.17 1.60 -2.75
C -0.63 2.33 -0.78
SMILES: CO/C(C)=N\CCCO

24
C8H7F3N4O2
H -1.75 -1.50 0.37
O 0.81 1.77 -0.67
C -0.35 -0.07 -0.31
F 0.16 -1.13 2.48
O -0.10 4.38 -0.46
C 2.17 -0.22 -1.00
C -0.46 2.04 -0.32
N 1.77 -2.39 -2.41
F 1.06 -3.11 2.45
C -0.79 -1.49 -0.15
C 0.09 -2.35 1.94
H 0.34 -3.21 0.16
N -1.20 1.00 -0.10
H -2.73 2.81 0.30
N 0.23 -2.28 0.55
F -1.07 -2.88 2.36
C 0.87 0.41 -0.66
H -2.54 4.54 0.21
N -2.17 3.62 0.10
C -0.87 3.47 -0.24
H -0.93 -1.95 -1.12
H 2.73 -0.49 -0.10
C 1.97 -1.43 -1.80
H 2.77 0.49 -1.58
SMILES: N#CCc1oc(C(N)=O)nc1CNC(F)(F)F

18
C4H9BrN2S2
H 2.32 -1.18 -0.46
H 0.30 -1.84 -1.69
C 0.09 1.23 -0.14
Br -2.79 -0.02 1.77
H 0.32 1.55 1.85
C 0.52 -0.22 -0.30
N 0.77 1.83 0.99
H -1.00 1.28 -0.08
H -0.25 -0.28 -2.31
H 0.40 1.75 -1.05
H 2.39 0.36 0.13
C -0.22 -0.92 -1.43
C -1.65 -1.36 0.84
H 0.72 2.84 0.94
N 1.94 -0.25 -0.54
S 0.08 -1.20 1.21
S -1.92 -1.29 -0.95
H -2.02 -2.30 1.24
SMILES: NC[C@]1(N)CS[C@H](Br)S1